# Conformers, calculated (gas phase, atoms numbered as in the SMILES, hydrogens last, from a machine-learned potential, ±0.004 eV)

## C=CO[C@@H](/C=C\C(F)F)C(=O)O

conformer  shape                                                                                      energy above the lowest (eV)
1          C1-C2-O3-C4 -2°; C2-O3-C4-C5 77°; O3-C4-C5-C6 -161°; C5-C6-C7-F8 48°; O3-C4-C10-O11 -178°  0.000
2          C1-C2-O3-C4 1°; C2-O3-C4-C5 170°; O3-C4-C5-C6 35°; C5-C6-C7-F8 -112°; O3-C4-C10-O11 148°   0.029
3          C1-C2-O3-C4 0°; C2-O3-C4-C5 169°; O3-C4-C5-C6 -151°; C5-C6-C7-F8 169°; O3-C4-C10-O11 -23°  0.054
4          C1-C2-O3-C4 -1°; C2-O3-C4-C5 75°; O3-C4-C5-C6 39°; C5-C6-C7-F8 -104°; O3-C4-C10-O11 -23°   0.056
5          C1-C2-O3-C4 -9°; C2-O3-C4-C5 82°; O3-C4-C5-C6 17°; C5-C6-C7-F8 139°; O3-C4-C10-O11 -178°   0.112

## CN(CC(C)(C)C)C(=O)CC1CC1

conformer  shape                                                                                          energy above the lowest (eV)
1          C1-N2-C3-C4 97°; N2-C3-C4-C5 -61°; C1-N2-C8-O9 169°; N2-C8-C10-C11 -80°; C8-C10-C11-C12 -143°  0.000
2          C1-N2-C3-C4 89°; N2-C3-C4-C5 -62°; C1-N2-C8-O9 175°; N2-C8-C10-C11 -169°; C8-C10-C11-C12 88°   0.006
3          C1-N2-C3-C4 98°; N2-C3-C4-C5 -180°; C1-N2-C8-O9 168°; N2-C8-C10-C11 -176°; C8-C10-C11-C12 88°  0.008
4          C1-N2-C3-C4 97°; N2-C3-C4-C5 62°; C1-N2-C8-O9 171°; N2-C8-C10-C11 175°; C8-C10-C11-C12 -88°    0.008
5          C1-N2-C3-C4 88°; N2-C3-C4-C5 60°; C1-N2-C8-O9 177°; N2-C8-C10-C11 90°; C8-C10-C11-C12 75°      0.027

## C[C@@H](CP(C)C)[C@@H]1CCCc2ncnc(C#N)c21

conformer  shape                                                   energy above the lowest (eV)
1          C1-C2-C3-P4 -77°; C2-C3-P4-C5 -76°; C1-C2-C7-C8 -59°    0.000
2          C1-C2-C3-P4 -78°; C2-C3-P4-C5 -176°; C1-C2-C7-C8 -59°   0.025
3          C1-C2-C3-P4 -173°; C2-C3-P4-C5 -179°; C1-C2-C7-C8 123°  0.058
4          C1-C2-C3-P4 -68°; C2-C3-P4-C5 -78°; C1-C2-C7-C8 -179°   0.060
5          C1-C2-C3-P4 -56°; C2-C3-P4-C5 97°; C1-C2-C7-C8 -177°    0.069

## O=S(=O)(c1nc[nH]n1)[C@@]12CCCC[C@@H]1CCN2CCO

conformer  shape                                                                                                                                                                                               energy above the lowest (eV)
1          O1-S2-C4-N5 157°; O1-S2-C9-C10 40°; C16-N17-C18-C19 -71°; N17-C18-C19-O20 -54°; C18-C19-O20-H40 38°; S2 on C9 equatorial; N17 on C9 axial; C15 on C14 equatorial; hydrogen bond O20-H···N17 2.22 Å  0.000
2          O1-S2-C4-N5 27°; O1-S2-C9-C10 -76°; C16-N17-C18-C19 -69°; N17-C18-C19-O20 -54°; C18-C19-O20-H40 38°; S2 on C9 equatorial; N17 on C9 axial; C15 on C14 equatorial; hydrogen bond O20-H···N17 2.21 Å  0.008
3          O1-S2-C4-N5 -172°; O1-S2-C9-C10 168°; C16-N17-C18-C19 -76°; N17-C18-C19-O20 176°; C18-C19-O20-H40 60°; S2 on C9 equatorial; N17 on C9 axial; C15 on C14 equatorial                                  0.131
4          O1-S2-C4-N5 43°; O1-S2-C9-C10 -64°; C16-N17-C18-C19 -70°; N17-C18-C19-O20 -54°; C18-C19-O20-H40 38°; hydrogen bond O20-H···N17 2.23 Å                                                               0.134
5          O1-S2-C4-N5 167°; O1-S2-C9-C10 56°; C16-N17-C18-C19 -72°; N17-C18-C19-O20 -54°; C18-C19-O20-H40 39°; hydrogen bond O20-H···N17 2.22 Å                                                               0.143